## Computed geometry (gas phase, Å, at the energy minimum)

### C=C(C)c1cc(/N=C/c2cn(C(F)F)nn2)cc(C(=O)NC)c1, C15H15F2N5O

38
C=C(C)c1cc(/N=C/c2cn(C(F)F)nn2)cc(C(=O)NC)c1 C15H15F2N5O
C 0.3305 4.1756 1.1852
C 0.1104 3.8017 -0.0813
C -0.1329 4.8226 -1.1563
C 0.1242 2.3757 -0.4839
C -0.1670 1.3620 0.4366
C -0.1532 0.0240 0.0537
N -0.4768 -1.0244 0.9406
C -0.0279 -0.9599 2.1327
C -0.3561 -1.9907 3.1029
C -1.1516 -3.1020 2.9755
N -1.0728 -3.6898 4.1883
C -1.6868 -4.8851 4.6631
F -1.3155 -5.9234 3.8958
F -3.0223 -4.7812 4.5653
N -0.2754 -2.9872 5.0286
N 0.1556 -1.9624 4.3722
C 0.1218 -0.3195 -1.2704
C 0.4232 0.6757 -2.1916
C 0.7365 0.3922 -3.6299
O 0.6461 1.2566 -4.4871
N 1.1140 -0.8772 -3.9245
C 1.5063 -1.2240 -5.2740
C 0.4085 2.0135 -1.8000
H 0.3044 5.2194 1.4636
H 0.5600 3.4626 1.9640
H 0.7024 4.8623 -1.8563
H -0.2520 5.8115 -0.7202
H -1.0256 4.5805 -1.7330
H -0.4661 1.6201 1.4433
H 0.6278 -0.1617 2.4864
H -1.7348 -3.4909 2.1622
H -1.3877 -5.0431 5.6943
H 0.0540 -1.3622 -1.5493
H 1.3723 -1.4872 -3.1720
H 1.5324 -2.3059 -5.3669
H 0.7780 -0.8193 -5.9704
H 2.4836 -0.8146 -5.5301
H 0.6124 2.7561 -2.5569

Rotational constants (GHz): 0.372, 0.096, 0.079

### C=C(C)c1cc(/N=C\c2cn(C(F)F)nn2)cc(C(=O)NC)c1, C15H15F2N5O

38
C=C(C)c1cc(/N=C\c2cn(C(F)F)nn2)cc(C(=O)NC)c1 C15H15F2N5O
C 1.2509 -3.9516 -0.8051
C 0.2251 -3.1659 -0.4560
C -1.1961 -3.6147 -0.6440
C 0.4468 -1.8310 0.1486
C 1.6062 -1.0995 -0.1316
C 1.8070 0.1576 0.4265
N 2.9588 0.9021 0.0927
C 2.9138 1.6611 -0.9313
C 1.7958 1.8938 -1.8468
C 0.4976 1.4356 -1.9006
N -0.0084 2.0382 -2.9975
C -1.3200 1.9513 -3.5523
F -2.2214 2.3947 -2.6623
F -1.6164 0.6673 -3.8110
N 0.9102 2.8290 -3.6007
N 1.9935 2.7425 -2.9085
C 0.8752 0.6870 1.3183
C -0.2861 -0.0282 1.5954
C -1.3529 0.4916 2.5108
O -2.5152 0.1342 2.4106
N -0.9506 1.3879 3.4465
C -1.8961 1.8814 4.4262
C -0.5090 -1.2651 0.9942
H 1.0764 -4.9184 -1.2555
H 2.2779 -3.6631 -0.6334
H -1.6874 -3.7827 0.3149
H -1.7786 -2.8621 -1.1761
H -1.2286 -4.5454 -1.2053
H 2.3396 -1.4821 -0.8279
H 3.8074 2.2239 -1.1828
H -0.0823 0.7684 -1.2895
H -1.3531 2.5454 -4.4602
H 1.0442 1.6749 1.7258
H 0.0312 1.4740 3.6322
H -2.7719 2.2729 3.9168
H -2.2232 1.0920 5.1025
H -1.4258 2.6766 4.9970
H -1.4344 -1.7739 1.2194

Rotational constants (GHz): 0.266, 0.184, 0.164